## Reaction energies, computed (isolated molecules, 298.15 K, machine-learned potential, ±0.7 kcal/mol)

reaction: type, ΔH (kcal/mol)
COC(Cl)NC(=O)OCN(C)C + Cl = COCNC(=O)OCN(C)C + ClCl: reverse of the chlorination of a saturated carbon, 31.3
COCN + O=C(O)OCO = COCNC(=O)OCO + O: reverse of the hydrolysis of the C(=O)-N bond, -7.9
COCNC(=O)O + COCO = COCNC(=O)OCOC + O: reverse of the hydrolysis of the C(=O)-O bond, -1.3
CC + COCNC(=O)OCOC=O = COCNC(=O)OCOC(C)=O + C: reverse of the exchange of groups with methane, -10.4
O=C(NCOCCl)OCS + Cl = COCNC(=O)OCS + ClCl: reverse of the chlorination of a saturated carbon, 30.7
COCN + O=C(O)OCc1ccccc1 = COCNC(=O)OCc1ccccc1 + O: reverse of the hydrolysis of the C(=O)-N bond, -7.7